Bond dissociation enthalpy by substituent, computed (isolated molecules, 298.15 K, from a machine-learned potential, ±0.5 kcal/mol)

{"substituent": "cyanomethyl", "molecule": "N#CCC1C=C(C(F)F)C1", "product": "N#CC[C]1C=C(C(F)F)C1 + [H]", "bond_dissociation_enthalpy_kcal_per_mol": 90.5}
{"substituent": "4-chlorophenyl", "molecule": "FC(F)C1=CC(c2ccc(Cl)cc2)C1", "product": "FC(F)C1=C[C](c2ccc(Cl)cc2)C1 + [H]", "bond_dissociation_enthalpy_kcal_per_mol": 81.0}
{"substituent": "H", "molecule": "FC(F)C1=CCC1", "product": "FC(F)C1=C[CH]C1 + [H]", "bond_dissociation_enthalpy_kcal_per_mol": 91.2}
{"substituent": "trifluoromethoxy", "molecule": "FC(F)C1=CC(OC(F)(F)F)C1", "product": "FC(F)C1=C[C](OC(F)(F)F)C1 + [H]", "bond_dissociation_enthalpy_kcal_per_mol": 91.7}
{"substituent": "methoxymethyl", "molecule": "COCC1C=C(C(F)F)C1", "product": "COC[C]1C=C(C(F)F)C1 + [H]", "bond_dissociation_enthalpy_kcal_per_mol": 90.7}
{"substituent": "mercapto", "molecule": "FC(F)C1=CC(S)C1", "product": "FC(F)C1=C[C](S)C1 + [H]", "bond_dissociation_enthalpy_kcal_per_mol": 86.7}
{"substituent": "methylsulfonyl", "molecule": "CS(=O)(=O)C1C=C(C(F)F)C1", "product": "CS(=O)(=O)[C]1C=C(C(F)F)C1 + [H]", "bond_dissociation_enthalpy_kcal_per_mol": 93.0}

{"substituent": "methoxy", "molecule": "COC(=O)Cc1ccc(F)cc1", "product": "COC(=O)[CH]c1ccc(F)cc1 + [H]", "bond_dissociation_enthalpy_kcal_per_mol": 83.9}
{"substituent": "hydroxy", "molecule": "O=C(O)Cc1ccc(F)cc1", "product": "O=C(O)[CH]c1ccc(F)cc1 + [H]", "bond_dissociation_enthalpy_kcal_per_mol": 83.6}
{"substituent": "dihydroxyboryl", "molecule": "O=C(Cc1ccc(F)cc1)B(O)O", "product": "O=C([CH]c1ccc(F)cc1)B(O)O + [H]", "bond_dissociation_enthalpy_kcal_per_mol": 81.4}
{"substituent": "chloro", "molecule": "O=C(Cl)Cc1ccc(F)cc1", "product": "O=C(Cl)[CH]c1ccc(F)cc1 + [H]", "bond_dissociation_enthalpy_kcal_per_mol": 83.0}
{"substituent": "H", "molecule": "O=CCc1ccc(F)cc1", "product": "O=C[CH]c1ccc(F)cc1 + [H]", "bond_dissociation_enthalpy_kcal_per_mol": 82.1}
{"substituent": "acetyl", "molecule": "CC(=O)C(=O)Cc1ccc(F)cc1", "product": "CC(=O)C(=O)[CH]c1ccc(F)cc1 + [H]", "bond_dissociation_enthalpy_kcal_per_mol": 81.8}
{"substituent": "4-methylphenyl", "molecule": "Cc1ccc(C(=O)Cc2ccc(F)cc2)cc1", "product": "Cc1ccc(C(=O)[CH]c2ccc(F)cc2)cc1 + [H]", "bond_dissociation_enthalpy_kcal_per_mol": 83.7}
{"substituent": "bromo", "molecule": "O=C(Br)Cc1ccc(F)cc1", "product": "O=C(Br)[CH]c1ccc(F)cc1 + [H]", "bond_dissociation_enthalpy_kcal_per_mol": 83.1}
{"substituent": "carboxy", "molecule": "O=C(O)C(=O)Cc1ccc(F)cc1", "product": "O=C(O)C(=O)[CH]c1ccc(F)cc1 + [H]", "bond_dissociation_enthalpy_kcal_per_mol": 80.7}
{"substituent": "methoxycarbonyl", "molecule": "COC(=O)C(=O)Cc1ccc(F)cc1", "product": "COC(=O)C(=O)[CH]c1ccc(F)cc1 + [H]", "bond_dissociation_enthalpy_kcal_per_mol": 81.9}

{"substituent": "formyl", "molecule": "Cc1cccc(NCC=O)c1", "product": "Cc1cccc(N[CH]C=O)c1 + [H]", "bond_dissociation_enthalpy_kcal_per_mol": 73.8}
{"substituent": "cyclopropyl", "molecule": "Cc1cccc(NCC2CC2)c1", "product": "Cc1cccc(N[CH]C2CC2)c1 + [H]", "bond_dissociation_enthalpy_kcal_per_mol": 90.2}
{"substituent": "hydroxymethyl", "molecule": "Cc1cccc(NCCO)c1", "product": "Cc1cccc(N[CH]CO)c1 + [H]", "bond_dissociation_enthalpy_kcal_per_mol": 89.7}
{"substituent": "cyano", "molecule": "Cc1cccc(NCC#N)c1", "product": "Cc1cccc(N[CH]C#N)c1 + [H]", "bond_dissociation_enthalpy_kcal_per_mol": 81.5}
{"substituent": "amino", "molecule": "Cc1cccc(NCN)c1", "product": "Cc1cccc(N[CH]N)c1 + [H]", "bond_dissociation_enthalpy_kcal_per_mol": 90.7}
{"substituent": "nitro", "molecule": "Cc1cccc(NC[N+](=O)[O-])c1", "product": "Cc1cccc(N[CH][N+](=O)[O-])c1 + [H]", "bond_dissociation_enthalpy_kcal_per_mol": 82.6}
{"substituent": "carboxy", "molecule": "Cc1cccc(NCC(=O)O)c1", "product": "Cc1cccc(N[CH]C(=O)O)c1 + [H]", "bond_dissociation_enthalpy_kcal_per_mol": 78.1}
{"substituent": "methyl", "molecule": "CCNc1cccc(C)c1", "product": "C[CH]Nc1cccc(C)c1 + [H]", "bond_dissociation_enthalpy_kcal_per_mol": 90.7}
{"substituent": "isopropyl", "molecule": "Cc1cccc(NCC(C)C)c1", "product": "Cc1cccc(N[CH]C(C)C)c1 + [H]", "bond_dissociation_enthalpy_kcal_per_mol": 91.2}
{"substituent": "methoxycarbonyl", "molecule": "COC(=O)CNc1cccc(C)c1", "product": "COC(=O)[CH]Nc1cccc(C)c1 + [H]", "bond_dissociation_enthalpy_kcal_per_mol": 78.8}
{"substituent": "acetamido", "molecule": "CC(=O)NCNc1cccc(C)c1", "product": "CC(=O)N[CH]Nc1cccc(C)c1 + [H]", "bond_dissociation_enthalpy_kcal_per_mol": 93.5}
{"substituent": "chloro", "molecule": "Cc1cccc(NCCl)c1", "product": "Cc1cccc(N[CH]Cl)c1 + [H]", "bond_dissociation_enthalpy_kcal_per_mol": 94.8}
{"substituent": "ethyl", "molecule": "CCCNc1cccc(C)c1", "product": "CC[CH]Nc1cccc(C)c1 + [H]", "bond_dissociation_enthalpy_kcal_per_mol": 90.9}
{"substituent": "methylthio", "molecule": "CSCNc1cccc(C)c1", "product": "CS[CH]Nc1cccc(C)c1 + [H]", "bond_dissociation_enthalpy_kcal_per_mol": 87.8}
{"substituent": "carbamoyl", "molecule": "Cc1cccc(NCC(N)=O)c1", "product": "Cc1cccc(N[CH]C(N)=O)c1 + [H]", "bond_dissociation_enthalpy_kcal_per_mol": 80.9}
{"substituent": "tert-butyl", "molecule": "Cc1cccc(NCC(C)(C)C)c1", "product": "Cc1cccc(N[CH]C(C)(C)C)c1 + [H]", "bond_dissociation_enthalpy_kcal_per_mol": 91.1}
{"substituent": "methylsulfonyl", "molecule": "Cc1cccc(NCS(C)(=O)=O)c1", "product": "Cc1cccc(N[CH]S(C)(=O)=O)c1 + [H]", "bond_dissociation_enthalpy_kcal_per_mol": 87.7}
{"substituent": "aminomethyl", "molecule": "Cc1cccc(NCCN)c1", "product": "Cc1cccc(N[CH]CN)c1 + [H]", "bond_dissociation_enthalpy_kcal_per_mol": 89.9}
{"substituent": "dimethylamino", "molecule": "Cc1cccc(NCN(C)C)c1", "product": "Cc1cccc(N[CH]N(C)C)c1 + [H]", "bond_dissociation_enthalpy_kcal_per_mol": 90.5}
{"substituent": "ethynyl", "molecule": "C#CCNc1cccc(C)c1", "product": "C#C[CH]Nc1cccc(C)c1 + [H]", "bond_dissociation_enthalpy_kcal_per_mol": 79.8}